Computed conformers (isolated molecules, atoms numbered as in the SMILES, hydrogens last, ±0.4 kJ/mol)

**C=C[C@H](N/C=C\[SiH3])C(F)F**

| conformer | shape | ΔE (kJ/mol) |
| --- | --- | --- |
| 1 | C1-C2-C3-N4 -129°; C2-C3-N4-C5 56°; C3-N4-C5-C6 152°; C2-C3-C8-F9 -66° | 0.00 |
| 2 | C1-C2-C3-N4 -10°; C2-C3-N4-C5 158°; C3-N4-C5-C6 160°; C2-C3-C8-F9 -175° | 0.11 |
| 3 | C1-C2-C3-N4 -128°; C2-C3-N4-C5 158°; C3-N4-C5-C6 158°; C2-C3-C8-F9 66° | 3.50 |
| 4 | C1-C2-C3-N4 -16°; C2-C3-N4-C5 163°; C3-N4-C5-C6 -19°; C2-C3-C8-F9 59° | 4.96 |
| 5 | C1-C2-C3-N4 125°; C2-C3-N4-C5 159°; C3-N4-C5-C6 154°; C2-C3-C8-F9 -60° | 6.38 |

**O/N=C(/Cc1cccs1)c1ccccc1**

| conformer | shape | ΔE (kJ/mol) |
| --- | --- | --- |
| 1 | H16-O1-N2-C3 178°; N2-C3-C4-C5 -117°; C3-C4-C5-C6 -110°; N2-C3-C10-C11 51° | 0.00 |
| 2 | H16-O1-N2-C3 -178°; N2-C3-C4-C5 120°; C3-C4-C5-C6 119°; N2-C3-C10-C11 135° | 0.08 |
| 3 | H16-O1-N2-C3 177°; N2-C3-C4-C5 -114°; C3-C4-C5-C6 82°; N2-C3-C10-C11 -128° | 1.27 |
| 4 | H16-O1-N2-C3 -177°; N2-C3-C4-C5 113°; C3-C4-C5-C6 -67°; N2-C3-C10-C11 -52° | 1.51 |

**C[P@](C[Si](C)(C)C)c1cnccn1**

| conformer | shape | ΔE (kJ/mol) |
| --- | --- | --- |
| 1 | C1-P2-C3-Si4 -176°; P2-C3-Si4-C5 -180°; C1-P2-C8-C9 -120° | 0.00 |
| 2 | C1-P2-C3-Si4 88°; P2-C3-Si4-C5 -53°; C1-P2-C8-C9 -127° | 4.63 |
| 3 | C1-P2-C3-Si4 -39°; P2-C3-Si4-C5 -164°; C1-P2-C8-C9 -32° | 7.08 |
| 4 | C1-P2-C3-Si4 -68°; P2-C3-Si4-C5 172°; C1-P2-C8-C9 -170° | 8.84 |
| 5 | C1-P2-C3-Si4 -176°; P2-C3-Si4-C5 64°; C1-P2-C8-C9 50° | 10.74 |